Calculated forces (eV/Å, ±0.009) and positions (Å), a distorted molecule. Atoms in the order of the SMILES, hydrogens last

# C#CC[C@@H]1COC(=O)[C@H]1[C@H]1CO1

Energy above the relaxed shape: 0.148 eV

22
forces, positions
C -0.038 -0.025 0.022 1.960 0.483 -3.048
C 0.082 0.040 -0.028 0.968 -0.036 -2.599
C -0.091 0.066 -0.020 -0.215 -0.655 -2.007
C -2.739 2.086 -0.682 -0.077 -0.833 -0.491
C -0.015 0.058 -0.035 -1.364 -1.395 0.111
O -0.025 -0.008 0.024 -2.183 -0.251 0.399
C 0.037 -0.036 -0.016 -1.410 0.845 0.563
O -0.027 0.042 0.013 -1.853 1.902 0.904
C -0.056 0.017 -0.018 0.039 0.509 0.236
C 0.001 -0.007 -0.021 0.878 0.405 1.483
C 0.043 -0.008 0.002 0.550 1.074 2.739
O -0.015 -0.003 0.013 0.296 -0.331 2.562
H -0.022 -0.012 0.008 2.827 0.937 -3.461
H -0.002 -0.016 -0.002 -0.387 -1.626 -2.472
H 0.015 -0.012 -0.009 -1.092 -0.039 -2.223
H 2.888 -2.195 0.729 0.705 -1.430 -0.296
H -0.011 -0.001 0.000 -1.922 -2.027 -0.576
H 0.004 -0.004 0.010 -1.176 -1.927 1.041
H 0.000 0.006 0.006 0.451 1.292 -0.401
H -0.002 0.004 0.006 1.918 0.158 1.295
H -0.022 0.010 0.001 -0.333 1.693 2.795
H -0.007 -0.001 -0.003 1.351 1.297 3.431